Computed bonds broken and formed (gas phase, 298.15 K, bond dissociation enthalpies in kJ/mol, ±2 kJ/mol):

CC(=O)Oc1cccc(C#N)c1 + hydrogen peroxide (OO) → N#CO + CC(=O)Oc1cccc(O)c1: ΔH -192.0 kJ/mol
  broken: C-C in CC(=O)Oc1cccc(C#N)c1 557.0, O-O in hydrogen peroxide (OO) 209.5
  formed: C-O in N#CO 491.9, C-O in CC(=O)Oc1cccc(O)c1 466.6